Conformers, calculated (gas phase, atoms numbered as in the SMILES, hydrogens last, machine-learned potential, ±0.004 eV):

**CS[C@](O)([C@H]1S[C@@H]2NC[C@@]21Br)n1nc2nccnc2n1**

conformer: shape | energy above the lowest (eV)
- 1: C1-S2-C3-O4 -42°; S2-C3-O4-H24 100°; S2-C3-C5-S6 70°; S2-C3-N12-N13 78°; hydrogen bond O4-H···N20 1.99 Å | 0.000
- 2: C1-S2-C3-O4 -165°; S2-C3-O4-H24 77°; S2-C3-C5-S6 63°; S2-C3-N12-N13 -86° | 0.002
- 3: C1-S2-C3-O4 -143°; S2-C3-O4-H24 54°; S2-C3-C5-S6 -54°; S2-C3-N12-N13 -71° | 0.091

**CS[C@](O)([C@@H]1S[C@H]2NC[C@@]21Br)n1nc2nccnc2n1**

- 1: C1-S2-C3-O4 -57°; S2-C3-O4-H24 122°; S2-C3-C5-S6 176°; S2-C3-N12-N13 -115°; hydrogen bond O4-H···N13 1.89 Å | 0.000
- 2: C1-S2-C3-O4 -48°; S2-C3-O4-H24 103°; S2-C3-C5-S6 -177°; S2-C3-N12-N13 76°; hydrogen bond O4-H···N20 1.94 Å | 0.004
- 3: C1-S2-C3-O4 59°; S2-C3-O4-H24 72°; S2-C3-C5-S6 -169°; S2-C3-N12-N13 -90° | 0.035
- 4: C1-S2-C3-O4 43°; S2-C3-O4-H24 75°; S2-C3-C5-S6 63°; S2-C3-N12-N13 -98°; hydrogen bond O4-H···N13 2.11 Å | 0.123